Bonds broken and formed (calculated, isolated molecules, 298.15 K, bond dissociation enthalpies in kJ/mol, ±2 kJ/mol)

Fc1coc(Cc2ccccc2)n1 + ClCl (chlorine) -> Cl (hydrogen chloride) + Fc1coc(Cc2ccc(Cl)cc2)n1; broken H-C in Fc1coc(Cc2ccccc2)n1 472.7, Cl-Cl in ClCl (chlorine) 242.0; formed H-Cl in Cl (hydrogen chloride) 431.1, C-Cl in Fc1coc(Cc2ccc(Cl)cc2)n1 405.9; ΔH 714.7 - 837.0 = -122.3 kJ/mol

NC(=O)c1cc2ccc(N)cc2o1 + C (methane) -> CNC(=O)c1cc2ccc(N)cc2o1 + [H][H] (hydrogen); broken N-H in NC(=O)c1cc2ccc(N)cc2o1 472.1, C-H in C (methane) 438.0; formed N-C in CNC(=O)c1cc2ccc(N)cc2o1 400.1, H-H in [H][H] (hydrogen) 435.4; ΔH 910.1 - 835.5 = 74.6 kJ/mol

CC(C)(C)N1CCN(C(N)=O)CC1 + S (hydrogen sulfide) -> CC(C)(C)S + NC(=O)N1CCNCC1; broken C-N in CC(C)(C)N1CCN(C(N)=O)CC1 316.6, S-H in S (hydrogen sulfide) 380.5; formed C-S in CC(C)(C)S 305.4, N-H in NC(=O)N1CCNCC1 396.1; ΔH 697.1 - 701.5 = -4.4 kJ/mol

Nc1cnccc1CO + Cl (hydrogen chloride) -> OCc1ccncc1Cl + N (ammonia); broken C-N in Nc1cnccc1CO 446.1, Cl-H in Cl (hydrogen chloride) 431.1; formed C-Cl in OCc1ccncc1Cl 406.8, N-H in N (ammonia) 448.6; ΔH 877.2 - 855.4 = 21.8 kJ/mol